**Tautomeric equilibria, calculated (isolated molecules, 298.15 K, machine-learned potential, ±1.9 kJ/mol)**

tautomer A: tautomer B, ΔH (A to B) (kJ/mol), ΔG (A to B) (kJ/mol), B at equilibrium (%)
C=CCOC(=O)CC(=C)C: C=CCOC(O)=CC(=C)C, 93, 94, <1